**Isomers, calculated (isolated molecules, 298.15 K)**

**C7H12N2O (±0.5 kcal/mol)**

isomer                            enthalpy above the lowest of these (kcal/mol)
NC(=O)[C@@H]1C[C@@H]2CCN[C@@H]21  0.0
CNc1[nH]cc(C)c1OC                 21.7
C=C[C@@H]1CN[C@@H](/C=N/O)C1      52.6
N[C@@]12CC[C@@H]1C[C@H]2/C=N\O    66.9

**C9H14O2 (±0.2 kcal/mol)**

isomer                enthalpy above the lowest of these (kcal/mol)
C=C(C)/C=C/OCCC(C)=O  0.0
C=C(C)/C=C\OCCC(C)=O  2.5